Reaction energies (computed, gas phase, 298.15 K, from a machine-learned potential, ±0.03 eV)

reaction	type	reaction enthalpy (eV)
CC(=O)CC(C)(C)N + C#N -> CC(C)(N)CC(C)(O)C#N	addition of hydrogen cyanide to the carbonyl group	-0.509